Computed vibrations of C/C(=C/CCO)[N+](=O)[O-], C5H9NO3 (gas phase, harmonic)

Frequencies (harmonic, cm-1): 48, 92, 122, 152, 186, 252, 287, 316, 362, 416, 454, 508, 594, 615, 760, 847, 880, 899, 936, 982, 1060, 1080, 1118, 1133, 1159, 1247, 1273, 1332, 1372, 1384, 1395, 1425, 1450, 1482, 1493, 1501, 1529, 1578, 1736, 3019, 3054, 3055, 3074, 3120, 3129, 3152, 3161, 3789
Zero-point energy: 91.5 kcal/mol
Entropy at 298.15 K (vibrations below 60 cm^-1 counted as 60): 401.7 J/(mol K)
Rotational constants (GHz): 2.678, 1.130, 0.952